Conformers, calculated (gas phase, atoms numbered as in the SMILES, hydrogens last, machine-learned potential, ±0.4 kJ/mol):

C=CC/C=C\O[C@@H](C=C)c1ccccc1:

conformer: shape | energy above the lowest (kJ/mol)
- 1: C1-C2-C3-C4 9°; C2-C3-C4-C5 -110°; C4-C5-O6-C7 156°; C5-O6-C7-C8 171°; O6-C7-C8-C9 -123° | 0.00
- 2: C1-C2-C3-C4 -9°; C2-C3-C4-C5 111°; C4-C5-O6-C7 157°; C5-O6-C7-C8 171°; O6-C7-C8-C9 -1° | 2.54
- 3: C1-C2-C3-C4 121°; C2-C3-C4-C5 -109°; C4-C5-O6-C7 158°; C5-O6-C7-C8 170°; O6-C7-C8-C9 -123° | 2.57
- 4: C1-C2-C3-C4 123°; C2-C3-C4-C5 -107°; C4-C5-O6-C7 155°; C5-O6-C7-C8 174°; O6-C7-C8-C9 0° | 2.58
- 5: C1-C2-C3-C4 118°; C2-C3-C4-C5 119°; C4-C5-O6-C7 -175°; C5-O6-C7-C8 69°; O6-C7-C8-C9 -122° | 3.78

C=CC/C=C\O[C@@H](C=C)c1cccs1:

- 1: C1-C2-C3-C4 -116°; C2-C3-C4-C5 -119°; C4-C5-O6-C7 148°; C5-O6-C7-C8 166°; O6-C7-C8-C9 136° | 0.00
- 2: C1-C2-C3-C4 12°; C2-C3-C4-C5 -121°; C4-C5-O6-C7 148°; C5-O6-C7-C8 168°; O6-C7-C8-C9 135° | 0.21
- 3: C1-C2-C3-C4 120°; C2-C3-C4-C5 -129°; C4-C5-O6-C7 145°; C5-O6-C7-C8 170°; O6-C7-C8-C9 -1° | 1.94
- 4: C1-C2-C3-C4 119°; C2-C3-C4-C5 120°; C4-C5-O6-C7 -174°; C5-O6-C7-C8 67°; O6-C7-C8-C9 -123° | 4.27
- 5: C1-C2-C3-C4 118°; C2-C3-C4-C5 108°; C4-C5-O6-C7 169°; C5-O6-C7-C8 67°; O6-C7-C8-C9 -122° | 4.32

C=CC/C=C/O[C@@H](S)C=C:

- 1: C1-C2-C3-C4 -15°; C2-C3-C4-C5 114°; C4-C5-O6-C7 3°; C5-O6-C7-S8 78°; O6-C7-S8-H19 -79° | 0.00
- 2: C1-C2-C3-C4 -119°; C2-C3-C4-C5 -120°; C4-C5-O6-C7 8°; C5-O6-C7-S8 153°; O6-C7-S8-H19 78° | 2.74
- 3: C1-C2-C3-C4 117°; C2-C3-C4-C5 -13°; C4-C5-O6-C7 -1°; C5-O6-C7-S8 74°; O6-C7-S8-H19 81° | 4.50
- 4: C1-C2-C3-C4 118°; C2-C3-C4-C5 -13°; C4-C5-O6-C7 2°; C5-O6-C7-S8 79°; O6-C7-S8-H19 -54° | 4.85
- 5: C1-C2-C3-C4 121°; C2-C3-C4-C5 -118°; C4-C5-O6-C7 1°; C5-O6-C7-S8 80°; O6-C7-S8-H19 -55° | 4.99